Computed effects of one substituent (isolated molecules, 298.15 K, ±0.5 kcal/mol):

Bond dissociation enthalpy

{"substituent": "methoxy", "molecule": "COc1cccc(NCC(F)(F)F)c1", "product": "COc1cccc([N]CC(F)(F)F)c1 + [H]", "bond_dissociation_enthalpy_kcal_per_mol": 87.2}
{"substituent": "amino", "molecule": "Nc1cccc(NCC(F)(F)F)c1", "product": "Nc1cccc([N]CC(F)(F)F)c1 + [H]", "bond_dissociation_enthalpy_kcal_per_mol": 87.5}
{"substituent": "phenyl", "molecule": "FC(F)(F)CNc1cccc(-c2ccccc2)c1", "product": "FC(F)(F)C[N]c1cccc(-c2ccccc2)c1 + [H]", "bond_dissociation_enthalpy_kcal_per_mol": 87.9}
{"substituent": "mercapto", "molecule": "FC(F)(F)CNc1cccc(S)c1", "product": "FC(F)(F)C[N]c1cccc(S)c1 + [H]", "bond_dissociation_enthalpy_kcal_per_mol": 88.2}
{"substituent": "bromo", "molecule": "FC(F)(F)CNc1cccc(Br)c1", "product": "FC(F)(F)C[N]c1cccc(Br)c1 + [H]", "bond_dissociation_enthalpy_kcal_per_mol": 88.5}

{"substituent": "acetoxy", "molecule": "CC(=O)OCSCC(C)C", "product": "CC(=O)OC[S] + [CH2]C(C)C", "bond_dissociation_enthalpy_kcal_per_mol": 73.5}
{"substituent": "methyl", "molecule": "CCSCC(C)C", "product": "CC[S] + [CH2]C(C)C", "bond_dissociation_enthalpy_kcal_per_mol": 73.6}
{"substituent": "trifluoromethyl", "molecule": "CC(C)CSCC(F)(F)F", "product": "[CH2]C(C)C + FC(F)(F)C[S]", "bond_dissociation_enthalpy_kcal_per_mol": 74.9}
{"substituent": "formyl", "molecule": "CC(C)CSCC=O", "product": "[CH2]C(C)C + O=CC[S]", "bond_dissociation_enthalpy_kcal_per_mol": 75.8}
{"substituent": "chloro", "molecule": "CC(C)CSCCl", "product": "[CH2]C(C)C + [S]CCl", "bond_dissociation_enthalpy_kcal_per_mol": 75.9}

Proton affinity

{"substituent": "cyano", "molecule": "N#CN1CCOC(Cl)C1", "product": "N#C[NH+]1CCOC(Cl)C1", "proton_affinity_kcal_per_mol": 188.0}
{"substituent": "ethynyl", "molecule": "C#CN1CCOC(Cl)C1", "product": "C#C[NH+]1CCOC(Cl)C1", "proton_affinity_kcal_per_mol": 205.5}
{"substituent": "methoxy", "molecule": "CON1CCOC(Cl)C1", "product": "CO[NH+]1CCOC(Cl)C1", "proton_affinity_kcal_per_mol": 214.9}
{"substituent": "methylthio", "molecule": "CSN1CCOC(Cl)C1", "product": "CS[NH+]1CCOC(Cl)C1", "proton_affinity_kcal_per_mol": 216.3}
{"substituent": "ethyl", "molecule": "CCN1CCOC(Cl)C1", "product": "CC[NH+]1CCOC(Cl)C1", "proton_affinity_kcal_per_mol": 226.0}